Computed deprotonation enthalpy by substituent (gas phase, 298.15 K, machine-learned potential, ±2 kJ/mol):

| substituent | molecule | product | deprotonation enthalpy (kJ/mol) |
| --- | --- | --- | --- |
| nitro | CC(C)(C)C(O)C(=O)OC[N+](=O)[O-] | CC(C)(C)C(O)C(=O)O[CH-][N+](=O)[O-] | 1449 |
| formyl | CC(C)(C)C(O)C(=O)OCC=O | CC(C)(C)C(O)C(=O)O[CH-]C=O | 1465 |
| acetyl | CC(=O)COC(=O)C(O)C(C)(C)C | CC(=O)[CH-]OC(=O)C(O)C(C)(C)C | 1474 |
| methylsulfonyl | CC(C)(C)C(O)C(=O)OCS(C)(=O)=O | CC(C)(C)C(O)C(=O)O[CH-]S(C)(=O)=O | 1488 |
| carboxy | CC(C)(C)C(O)C(=O)OCC(=O)O | CC(C)(C)C(O)C(=O)O[CH-]C(=O)O | 1492 |
| cyano | CC(C)(C)C(O)C(=O)OCC#N | CC(C)(C)C(O)C(=O)O[CH-]C#N | 1496 |
| methoxycarbonyl | COC(=O)COC(=O)C(O)C(C)(C)C | COC(=O)[CH-]OC(=O)C(O)C(C)(C)C | 1509 |
| carbamoyl | CC(C)(C)C(O)C(=O)OCC(N)=O | CC(C)(C)C(O)C(=O)O[CH-]C(N)=O | 1517 |

| substituent | molecule | product | deprotonation enthalpy (kJ/mol) |
| --- | --- | --- | --- |
| nitro | CC(=O)CC#CC[N+](=O)[O-] | CC(=O)[CH-]C#CC[N+](=O)[O-] | 1431 |
| cyano | CC(=O)CC#CCC#N | CC(=O)[CH-]C#CCC#N | 1434 |
| fluoro | CC(=O)CC#CCF | CC(=O)[CH-]C#CCF | 1436 |
| hydroxymethyl | CC(=O)CC#CCCO | CC(=O)[CH-]C#CCCO | 1443 |
| hydroxy | CC(=O)CC#CCO | CC(=O)[CH-]C#CCO | 1443 |
| formyl | CC(=O)CC#CCC=O | CC(=O)[CH-]C#CCC=O | 1445 |
| methoxy | COCC#CCC(C)=O | COCC#C[CH-]C(C)=O | 1450 |
| mercapto | CC(=O)CC#CCS | CC(=O)[CH-]C#CCS | 1457 |
| amino | CC(=O)CC#CCN | CC(=O)[CH-]C#CCN | 1460 |
| benzyl | CC(=O)CC#CCCc1ccccc1 | CC(=O)[CH-]C#CCCc1ccccc1 | 1468 |
| tert-butyl | CC(=O)CC#CCC(C)(C)C | CC(=O)[CH-]C#CCC(C)(C)C | 1471 |
| H | CC#CCC(C)=O | CC#C[CH-]C(C)=O | 1480 |